**Conformers, computed (gas phase, atoms numbered as in the SMILES, hydrogens last, ±0.1 kcal/mol)**

**C=C[C@H](OC(=O)CC(C)(C)C)c1ccc(Cl)cc1**

conformer: shape | relative energy (kcal/mol)
- 1: C1-C2-C3-O4 0°; C2-C3-O4-C5 155°; C3-O4-C5-O6 -5°; O4-C5-C7-C8 -102°; C5-C7-C8-C9 54° | 0.00
- 2: C1-C2-C3-O4 -2°; C2-C3-O4-C5 153°; C3-O4-C5-O6 0°; O4-C5-C7-C8 99°; C5-C7-C8-C9 -56° | 0.82
- 3: C1-C2-C3-O4 -122°; C2-C3-O4-C5 157°; C3-O4-C5-O6 -3°; O4-C5-C7-C8 -105°; C5-C7-C8-C9 -68° | 0.89
- 4: C1-C2-C3-O4 139°; C2-C3-O4-C5 156°; C3-O4-C5-O6 -5°; O4-C5-C7-C8 -87°; C5-C7-C8-C9 70° | 0.91
- 5: C1-C2-C3-O4 132°; C2-C3-O4-C5 155°; C3-O4-C5-O6 -5°; O4-C5-C7-C8 167°; C5-C7-C8-C9 64° | 1.60

**C=C[C@H](OC(=O)CC(C)(C)C)c1ccc(F)cc1**

- 1: C1-C2-C3-O4 0°; C2-C3-O4-C5 156°; C3-O4-C5-O6 -5°; O4-C5-C7-C8 -96°; C5-C7-C8-C9 58° | 0.00
- 2: C1-C2-C3-O4 -122°; C2-C3-O4-C5 156°; C3-O4-C5-O6 -3°; O4-C5-C7-C8 -104°; C5-C7-C8-C9 55° | 0.87
- 3: C1-C2-C3-O4 139°; C2-C3-O4-C5 155°; C3-O4-C5-O6 -5°; O4-C5-C7-C8 -85°; C5-C7-C8-C9 -169° | 0.88
- 4: C1-C2-C3-O4 0°; C2-C3-O4-C5 155°; C3-O4-C5-O6 -5°; O4-C5-C7-C8 168°; C5-C7-C8-C9 64° | 1.21

**C=C[C@H](OC(=O)CC(C)(C)C)c1ccccc1**

- 1: C1-C2-C3-O4 1°; C2-C3-O4-C5 158°; C3-O4-C5-O6 -5°; O4-C5-C7-C8 -87°; C5-C7-C8-C9 -173° | 0.00
- 2: C1-C2-C3-O4 137°; C2-C3-O4-C5 156°; C3-O4-C5-O6 -4°; O4-C5-C7-C8 -84°; C5-C7-C8-C9 72° | 0.64
- 3: C1-C2-C3-O4 -112°; C2-C3-O4-C5 85°; C3-O4-C5-O6 4°; O4-C5-C7-C8 100°; C5-C7-C8-C9 -58° | 0.94
- 4: C1-C2-C3-O4 0°; C2-C3-O4-C5 154°; C3-O4-C5-O6 -4°; O4-C5-C7-C8 168°; C5-C7-C8-C9 -176° | 1.01
- 5: C1-C2-C3-O4 0°; C2-C3-O4-C5 157°; C3-O4-C5-O6 -4°; O4-C5-C7-C8 -173°; C5-C7-C8-C9 59° | 1.03

**C=C[C@H](OC(=O)CC(C)=O)C1CCC1**

- 1: C1-C2-C3-O4 -114°; C2-C3-O4-C5 88°; C3-O4-C5-O6 4°; O4-C5-C7-C8 83°; C5-C7-C8-C9 40° | 0.00
- 2: C1-C2-C3-O4 -116°; C2-C3-O4-C5 92°; C3-O4-C5-O6 -2°; O4-C5-C7-C8 -79°; C5-C7-C8-C9 -179° | 0.34
- 3: C1-C2-C3-O4 -115°; C2-C3-O4-C5 86°; C3-O4-C5-O6 3°; O4-C5-C7-C8 -169°; C5-C7-C8-C9 -72° | 0.54
- 4: C1-C2-C3-O4 -126°; C2-C3-O4-C5 139°; C3-O4-C5-O6 0°; O4-C5-C7-C8 -176°; C5-C7-C8-C9 65° | 0.66
- 5: C1-C2-C3-O4 -1°; C2-C3-O4-C5 138°; C3-O4-C5-O6 -1°; O4-C5-C7-C8 -177°; C5-C7-C8-C9 64° | 0.86

**C=C[C@H](OC(=O)CC(C)=O)Oc1ccccc1**

- 1: C1-C2-C3-O4 -115°; C2-C3-O4-C5 115°; C3-O4-C5-O6 1°; O4-C5-C7-C8 -47°; C5-C7-C8-C9 -54° | 0.00
- 2: C1-C2-C3-O4 123°; C2-C3-O4-C5 107°; C3-O4-C5-O6 -11°; O4-C5-C7-C8 -76°; C5-C7-C8-C9 89° | 0.12
- 3: C1-C2-C3-O4 -16°; C2-C3-O4-C5 110°; C3-O4-C5-O6 -2°; O4-C5-C7-C8 77°; C5-C7-C8-C9 -174° | 0.14
- 4: C1-C2-C3-O4 -110°; C2-C3-O4-C5 100°; C3-O4-C5-O6 -1°; O4-C5-C7-C8 -179°; C5-C7-C8-C9 -69° | 0.46
- 5: C1-C2-C3-O4 -110°; C2-C3-O4-C5 103°; C3-O4-C5-O6 0°; O4-C5-C7-C8 171°; C5-C7-C8-C9 73° | 0.50

**C=C[C@H](OC(=O)CC(C)=O)P(C)C**

- 1: C1-C2-C3-O4 4°; C2-C3-O4-C5 132°; C3-O4-C5-O6 -3°; O4-C5-C7-C8 -40°; C5-C7-C8-C9 104° | 0.00
- 2: C1-C2-C3-O4 8°; C2-C3-O4-C5 92°; C3-O4-C5-O6 2°; O4-C5-C7-C8 -170°; C5-C7-C8-C9 -74° | 0.74
- 3: C1-C2-C3-O4 -129°; C2-C3-O4-C5 135°; C3-O4-C5-O6 2°; O4-C5-C7-C8 -74°; C5-C7-C8-C9 177° | 0.90
- 4: C1-C2-C3-O4 -121°; C2-C3-O4-C5 100°; C3-O4-C5-O6 2°; O4-C5-C7-C8 -82°; C5-C7-C8-C9 -176° | 1.37
- 5: C1-C2-C3-O4 -118°; C2-C3-O4-C5 93°; C3-O4-C5-O6 0°; O4-C5-C7-C8 -81°; C5-C7-C8-C9 -179° | 1.39